**Computed reaction enthalpies from bond strengths (gas phase, 298.15 K, bond dissociation enthalpies in kcal/mol, machine-learned potential, ±0.5 kcal/mol)**

COc1nc(C(C)(C)C)co1 + hydrogen chloride (Cl) -> chloromethane (CCl) + CC(C)(C)c1coc(O)n1: ΔH -2.4 kcal/mol
  broken: C-O in COc1nc(C(C)(C)C)co1 55.1, Cl-H in hydrogen chloride (Cl) 103.0
  formed: C-Cl in chloromethane (CCl) 83.6, O-H in CC(C)(C)c1coc(O)n1 76.9

CC(C)CCBr + chlorine (ClCl) -> hydrogen chloride (Cl) + CC(C)C(Cl)CBr: ΔH -30.6 kcal/mol
  broken: H-C in CC(C)CCBr 96.2, Cl-Cl in chlorine (ClCl) 57.8
  formed: H-Cl in hydrogen chloride (Cl) 103.0, C-Cl in CC(C)C(Cl)CBr 81.6